**Electron affinities of radicals, calculated (isolated molecules, 298.15 K, ±1.9 kJ/mol)**

| radical | anion | electron affinity (kJ/mol) |
| --- | --- | --- |
| COCO[CH]C(=O)OC | COCO[CH-]C(=O)OC | 142 |
| COCO[CH]C(N)=O | COCO[CH-]C(N)=O | 121 |
| COCOCC([NH])=O | COCOCC([NH-])=O | 296 |
| COCOC[O] | COCOC[O-] | 236 |
| COCOC[S] | COCOC[S-] | 220 |
| NCOCOC[O] | NCOCOC[O-] | 264 |